Computed bond strengths (isolated molecules, 298.15 K, ±0.03 eV)

NC(=O)CC=CC(=O)CBr

bond,radicals formed,bond dissociation enthalpy (eV)
C-Br,[CH2]C(=O)C=CCC(N)=O + [Br],2.676
C-C,N[C]=O + [CH2]C=CC(=O)CBr,3.055
C-H,NC(=O)[CH]C=CC(=O)CBr + [H],3.580
C-C,NC(=O)CC=C[C]=O + [CH2]Br,3.581
C-H,NC(=O)CC=CC(=O)[CH]Br + [H],3.940
C-C,[CH]=CCC(N)=O + O=[C]CBr,4.231
C-C,[CH2]C(N)=O + [CH]=CC(=O)CBr,4.320
C-N,[NH2] + O=[C]CC=CC(=O)CBr,4.369
C-H,NC(=O)C[C]=CC(=O)CBr + [H],4.660
C-H,NC(=O)CC=[C]C(=O)CBr + [H],4.729
N-H,[NH]C(=O)CC=CC(=O)CBr + [H],4.961

CN(C)C(CC(OC(F)(F)F)c1ccnnc1)c1ccccc1

bond,radicals formed,bond dissociation enthalpy (eV)
C-N,C[N]C + FC(F)(F)OC(C[CH]c1ccccc1)c1ccnnc1,2.999
C-C,CN(C)[CH]c1ccccc1 + [CH2]C(OC(F)(F)F)c1ccnnc1,3.343
C-N,[CH3] + C[N]C(CC(OC(F)(F)F)c1ccnnc1)c1ccccc1,3.364
C-C,[CH2]C(c1ccccc1)N(C)C + FC(F)(F)O[CH]c1ccnnc1,3.450
C-H,CN(C)[C](CC(OC(F)(F)F)c1ccnnc1)c1ccccc1 + [H],3.703
C-H,CN(C)C(C[C](OC(F)(F)F)c1ccnnc1)c1ccccc1 + [H],3.801
C-O,CN(C)C(C[CH]c1ccnnc1)c1ccccc1 + [O]C(F)(F)F,3.815
C-H,[CH2]N(C)C(CC(OC(F)(F)F)c1ccnnc1)c1ccccc1 + [H],4.053
C-C,CN(C)[CH]CC(OC(F)(F)F)c1ccnnc1 + [c]1ccccc1,4.076
C-H,CN(C)C([CH]C(OC(F)(F)F)c1ccnnc1)c1ccccc1 + [H],4.327
C-C,CN(C)C(C[CH]OC(F)(F)F)c1ccccc1 + [c]1ccnnc1,4.381
C-O,CN(C)C(CC([O])c1ccnnc1)c1ccccc1 + F[C](F)F,4.517
C-H,CN(C)C(CC(OC(F)(F)F)c1[c]nncc1)c1ccccc1 + [H],4.721
C-H,CN(C)C(CC(OC(F)(F)F)c1c[c]nnc1)c1ccccc1 + [H],4.722
C-H,CN(C)C(CC(OC(F)(F)F)c1ccnnc1)c1[c]cccc1 + [H],4.844
C-H,CN(C)C(CC(OC(F)(F)F)c1[c]cnnc1)c1ccccc1 + [H],4.854
C-H,CN(C)C(CC(OC(F)(F)F)c1ccnnc1)c1c[c]ccc1 + [H],4.886
C-H,CN(C)C(CC(OC(F)(F)F)c1ccnnc1)c1cc[c]cc1 + [H],4.900
C-F,CN(C)C(CC(O[C](F)F)c1ccnnc1)c1ccccc1 + [F],5.552